Calculated bonds broken and formed (isolated molecules, 298.15 K, bond dissociation enthalpies in kJ/mol, ±2 kJ/mol)

CC(C)(C)COc1cccc(N)c1 + Cl (hydrogen chloride) → CC(C)(C)CCl + Nc1cccc(O)c1; broken C-O in CC(C)(C)COc1cccc(N)c1 284.5, Cl-H in Cl (hydrogen chloride) 431.1; formed C-Cl in CC(C)(C)CCl 360.1, O-H in Nc1cccc(O)c1 364.5; ΔH 715.6 - 724.6 = -9.0 kJ/mol

CC(C)(C)COc1cccc(S)c1 + C (methane) → Cc1cccc(OCC(C)(C)C)c1 + S (hydrogen sulfide); broken C-S in CC(C)(C)COc1cccc(S)c1 366.4, C-H in C (methane) 438.0; formed C-C in Cc1cccc(OCC(C)(C)C)c1 430.6, S-H in S (hydrogen sulfide) 380.5; ΔH 804.4 - 811.1 = -6.7 kJ/mol